Acidities, computed (gas phase, 298.15 K, ±0.5 kcal/mol):

CCC1CC(CN)CO1:

| ion formed | atom | deprotonation enthalpy (kcal/mol) |
| --- | --- | --- |
| CCC1CC(C[NH-])CO1 | N | 391.4 |

NCCC=CC(=O)CC(N)=O:

| ion formed | atom | deprotonation enthalpy (kcal/mol) |
| --- | --- | --- |
| NCCC=CC(=O)[CH-]C(N)=O | C | 335.3 |
| [NH-]C(=O)CC(=O)C=CCCN | N | 349.3 |
| [NH-]CCC=CC(=O)CC(N)=O | N | 382.2 |

CS(=O)CCC(Br)c1ccncc1:

| ion formed | atom | deprotonation enthalpy (kcal/mol) |
| --- | --- | --- |
| CS(=O)[CH-]CC(Br)c1ccncc1 | C | 360.6 |
| [CH2-]S(=O)CCC(Br)c1ccncc1 | C | 365.0 |

CCNCC(N)=O:

| ion formed | atom | deprotonation enthalpy (kcal/mol) |
| --- | --- | --- |
| CCNCC([NH-])=O | N | 359.3 |
| CC[N-]CC(N)=O | N | 376.0 |
| CCN[CH-]C(N)=O | C | 376.4 |

C=CCC=NCOC(C)=O:

| ion formed | atom | deprotonation enthalpy (kcal/mol) |
| --- | --- | --- |
| C=CCC=NCOC([CH2-])=O | C | 365.2 |

Nc1nnc(S(=O)(=O)Nc2nnnn2C(F)(F)S(N)(=O)=O)[nH]1:

| ion formed | atom | deprotonation enthalpy (kcal/mol) |
| --- | --- | --- |
| Nc1nnc(S(=O)(=O)[N-]c2nnnn2C(F)(F)S(N)(=O)=O)[nH]1 | N | 300.0 |
| Nc1nnc(S(=O)(=O)Nc2nnnn2C(F)(F)S(N)(=O)=O)[n-]1 | N | 304.7 |
| [NH-]S(=O)(=O)C(F)(F)n1nnnc1NS(=O)(=O)c1nnc(N)[nH]1 | N | 310.0 |
| [NH-]c1nnc(S(=O)(=O)Nc2nnnn2C(F)(F)S(N)(=O)=O)[nH]1 | N | 327.0 |

CC(=O)Oc1cccc(C(N)=O)n1:

| ion formed | atom | deprotonation enthalpy (kcal/mol) |
| --- | --- | --- |
| [CH2-]C(=O)Oc1cccc(C(N)=O)n1 | C | 353.4 |
| CC(=O)Oc1cccc(C([NH-])=O)n1 | N | 355.5 |

N#Cc1c(Cl)cccc1C=NC(N)n1nnc(OCB(O)O)n1:

| ion formed | atom | deprotonation enthalpy (kcal/mol) |
| --- | --- | --- |
| N#Cc1c(Cl)cccc1C=NC(N)n1nnc(OCB([O-])O)n1 | O | 352.3 |